## Conformers, computed (isolated molecules, atoms numbered as in the SMILES, hydrogens last, machine-learned potential, ±0.004 eV)

### C=C(c1c[nH]c(/C=N/O)c1)[C@H](O)[C@]1(N)COC[C@H](C(=O)O)C1

conformer	shape	ΔE (eV)
1	C1-C2-C3-C4 -37°; N5-C6-C7-N8 1°; C7-N8-O9-H28 179°; C1-C2-C11-O12 -125°; C2-C11-O12-H31 57°; C11 on C13 equatorial; N14 on C13 axial; C19 on C18 equatorial	0.000
2	C1-C2-C3-C4 -55°; N5-C6-C7-N8 -1°; C7-N8-O9-H28 180°; C1-C2-C11-O12 -136°; C2-C11-O12-H31 -56°; C11 on C13 equatorial; N14 on C13 axial; C19 on C18 equatorial; hydrogen bond N14-H···O12 2.26 Å	0.001
3	C1-C2-C3-C4 -168°; N5-C6-C7-N8 1°; C7-N8-O9-H28 -179°; C1-C2-C11-O12 118°; C2-C11-O12-H31 -44°; C11 on C13 equatorial; N14 on C13 axial; C19 on C18 equatorial	0.056
4	C1-C2-C3-C4 -41°; N5-C6-C7-N8 -179°; C7-N8-O9-H28 -179°; C1-C2-C11-O12 -123°; C2-C11-O12-H31 58°; C11 on C13 equatorial; N14 on C13 axial; C19 on C18 equatorial	0.100
5	C1-C2-C3-C4 -151°; N5-C6-C7-N8 0°; C7-N8-O9-H28 -180°; C1-C2-C11-O12 29°; C2-C11-O12-H31 45°	0.150

### C=C(c1c[nH]c(/C=N/O)c1)[C@H](O)[C@@]1(N)COC[C@H](C(=O)O)C1

conformer	shape	ΔE (eV)
1	C1-C2-C3-C4 -51°; N5-C6-C7-N8 0°; C7-N8-O9-H28 180°; C1-C2-C11-O12 -126°; C2-C11-O12-H31 -94°; C11 on C13 equatorial; N14 on C13 axial; C19 on C18 axial; hydrogen bond O12-H···N14 2.01 Å	0.000
2	C1-C2-C3-C4 149°; N5-C6-C7-N8 0°; C7-N8-O9-H28 -180°; C1-C2-C11-O12 -128°; C2-C11-O12-H31 56°; C11 on C13 equatorial; N14 on C13 axial; C19 on C18 axial	0.203
3	C1-C2-C3-C4 145°; N5-C6-C7-N8 -1°; C7-N8-O9-H28 -179°; C1-C2-C11-O12 -130°; C2-C11-O12-H31 64°; hydrogen bond O21-H···N14 1.75 Å	0.208
4	C1-C2-C3-C4 36°; N5-C6-C7-N8 0°; C7-N8-O9-H28 -180°; C1-C2-C11-O12 28°; C2-C11-O12-H31 42°; C11 on C13 equatorial; N14 on C13 axial; C19 on C18 axial	0.211
5	C1-C2-C3-C4 -44°; N5-C6-C7-N8 0°; C7-N8-O9-H28 180°; C1-C2-C11-O12 -122°; C2-C11-O12-H31 55°; C11 on C13 equatorial; N14 on C13 axial; C19 on C18 axial	0.221

### C=C(c1c[nH]c(/C=N/O)c1)[C@H](O)[C@@]1(N)COC[C@@H](C(=O)O)C1

conformer	shape	ΔE (eV)
1	C1-C2-C3-C4 152°; N5-C6-C7-N8 0°; C7-N8-O9-H28 180°; C1-C2-C11-O12 -131°; C2-C11-O12-H31 54°; C11 on C13 equatorial; N14 on C13 axial; C19 on C18 equatorial	0.000
2	C1-C2-C3-C4 133°; N5-C6-C7-N8 1°; C7-N8-O9-H28 0°; C1-C2-C11-O12 -128°; C2-C11-O12-H31 -97°; C11 on C13 equatorial; N14 on C13 axial; C19 on C18 equatorial; hydrogen bond O12-H···N14 2.00 Å	0.025
3	C1-C2-C3-C4 131°; N5-C6-C7-N8 0°; C7-N8-O9-H28 180°; C1-C2-C11-O12 -127°; C2-C11-O12-H31 -98°; hydrogen bond O12-H···N14 2.03 Å	0.027
4	C1-C2-C3-C4 -40°; N5-C6-C7-N8 0°; C7-N8-O9-H28 180°; C1-C2-C11-O12 -124°; C2-C11-O12-H31 61°	0.098
5	C1-C2-C3-C4 -153°; N5-C6-C7-N8 0°; C7-N8-O9-H28 -180°; C1-C2-C11-O12 125°; C2-C11-O12-H31 166°; C11 on C13 equatorial; N14 on C13 axial; C19 on C18 equatorial	0.132

### C=C(c1c[nH]c(CN)n1)[N+](=O)[O-]

conformer	shape	ΔE (eV)
1	C1-C2-C3-C4 179°; N5-C6-C7-N8 25°; C6-C7-N8-H19 79°; C1-C2-N10-O11 6°	0.000
2	C1-C2-C3-C4 -177°; N5-C6-C7-N8 -170°; C6-C7-N8-H19 59°; C1-C2-N10-O11 -7°	0.102
3	C1-C2-C3-C4 179°; N5-C6-C7-N8 -164°; C6-C7-N8-H19 -52°; C1-C2-N10-O11 -174°	0.102
4	C1-C2-C3-C4 -47°; N5-C6-C7-N8 -26°; C6-C7-N8-H19 -79°; C1-C2-N10-O11 -26°	0.172

### C=C(c1cc(B(O)O)ccc1SCS(N)(=O)=O)C(F)F

conformer	shape	ΔE (eV)
1	C1-C2-C3-C4 -70°; C4-C5-B6-O7 -1°; C5-B6-O7-H24 -1°; C5-B6-O8-H25 179°; C10-C11-S12-C13 108°	0.000
2	C1-C2-C3-C4 -66°; C4-C5-B6-O7 -179°; C5-B6-O7-H24 -180°; C5-B6-O8-H25 -1°; C10-C11-S12-C13 107°	0.010
3	C1-C2-C3-C4 57°; C4-C5-B6-O7 180°; C5-B6-O7-H24 180°; C5-B6-O8-H25 -180°; C10-C11-S12-C13 -74°	0.010
4	C1-C2-C3-C4 -70°; C4-C5-B6-O7 2°; C5-B6-O7-H24 -180°; C5-B6-O8-H25 -179°; C10-C11-S12-C13 107°	0.042
5	C1-C2-C3-C4 -117°; C4-C5-B6-O7 149°; C5-B6-O7-H24 -5°; C5-B6-O8-H25 -6°; C10-C11-S12-C13 -102°	0.126

### C=C(c1cc(C(C)(C)C)c[nH]1)S(N)(=O)=O

conformer	shape	ΔE (eV)
1	C1-C2-C3-C4 31°; C4-C5-C6-C7 -179°; C1-C2-S12-N13 -116°; C2-S12-N13-H30 -62°; hydrogen bond N11-H···O14 2.11 Å	0.000
2	C1-C2-C3-C4 31°; C4-C5-C6-C7 -118°; C1-C2-S12-N13 -115°; C2-S12-N13-H30 -62°; hydrogen bond N11-H···O14 2.10 Å	0.037
3	C1-C2-C3-C4 32°; C4-C5-C6-C7 -59°; C1-C2-S12-N13 -115°; C2-S12-N13-H30 112°; hydrogen bond N11-H···O14 2.12 Å	0.041
4	C1-C2-C3-C4 -29°; C4-C5-C6-C7 -60°; C1-C2-S12-N13 -11°; C2-S12-N13-H30 -66°; hydrogen bond N11-H···O14 2.13 Å	0.152